Conformers, calculated (isolated molecules, atoms numbered as in the SMILES, hydrogens last, ±0.4 kJ/mol)

**OCc1ncc(O)cn1**

| conformer | shape | relative energy (kJ/mol) |
| --- | --- | --- |
| 1 | H10-O1-C2-C3 1°; O1-C2-C3-N4 179°; C5-C6-O7-H14 179°; hydrogen bond O1-H···N9 2.02 Å | 0.00 |
| 2 | H10-O1-C2-C3 180°; O1-C2-C3-N4 -93°; C5-C6-O7-H14 180° | 19.42 |

**OCc1ncc(S)cn1**

| conformer | shape | relative energy (kJ/mol) |
| --- | --- | --- |
| 1 | H10-O1-C2-C3 -2°; O1-C2-C3-N4 -179°; C5-C6-S7-H14 32°; hydrogen bond O1-H···N9 2.03 Å | 0.00 |
| 2 | H10-O1-C2-C3 179°; O1-C2-C3-N4 -91°; C5-C6-S7-H14 -1° | 19.72 |